## Calculated bonds broken and formed (isolated molecules, 298.15 K, bond dissociation enthalpies in kJ/mol, ±2 kJ/mol)

O=C(OCCl)C(O)[N+](=O)[O-] + O → O=C(O)C(O)[N+](=O)[O-] + OCCl
Broken: C-O in O=C(OCCl)C(O)[N+](=O)[O-] 406.7, O-H in O 496.4
Formed: C-O in O=C(O)C(O)[N+](=O)[O-] 461.8, O-H in OCCl 440.0
ΔH = 903.1 - 901.8 = 1.3 kJ/mol

O=C(OCCl)C(O)c1ccccc1 + N → NC(O)c1ccccc1 + O=COCCl
Broken: C-C in O=C(OCCl)C(O)c1ccccc1 328.1, N-H in N 448.6
Formed: C-N in NC(O)c1ccccc1 320.4, C-H in O=COCCl 410.2
ΔH = 776.7 - 730.6 = 46.1 kJ/mol

O=C(OCF)C(O)C1CC1 + C → CC1CC1 + O=C(CO)OCF
Broken: C-C in O=C(OCF)C(O)C1CC1 353.8, C-H in C 438.0
Formed: C-C in CC1CC1 412.3, C-H in O=C(CO)OCF 352.0
ΔH = 791.8 - 764.3 = 27.5 kJ/mol